**Reaction energies, computed (isolated molecules, 298.15 K, from a machine-learned potential, ±0.6 kcal/mol)**

| reaction | type | reaction enthalpy (kcal/mol) | ΔG (kcal/mol) | log10 K |
| --- | --- | --- | --- | --- |
| CON1CC([N+](=O)[O-])CC1=O + ClCl -> O=C1CC([N+](=O)[O-])CN1OCCl + Cl | chlorination of a saturated carbon | -31.0 | -30.1 | 22.1 |
| CON1CC([N+](=O)[O-])CC1=O + ClCl -> CON1CC([N+](=O)[O-])C(Cl)C1=O + Cl | chlorination of a saturated carbon | -24.2 | -23.7 | 17.4 |
| CON1CC([N+](=O)[O-])CC1=O + 3 [H][H] -> CON1CC(N)CC1=O + 2 O | reduction of the nitro group with hydrogen | -105.7 | -102.4 | 75.1 |
| COCC(=O)NCC(N)=O + O -> COCC(=O)O + NCC(N)=O | hydrolysis of the C(=O)-N bond | 9.6 | 7.6 | -5.6 |
| COCC(=O)NCC(N)=O + C -> CCNC(=O)COC + NC=O | exchange of groups with methane | 9.8 | 6.6 | -4.9 |
| COCC(=O)NCC(N)=O + ClCl -> COC(Cl)C(=O)NCC(N)=O + Cl | chlorination of a saturated carbon | -29.1 | -29.3 | 21.5 |
| COCC(=O)NCC(N)=O + C -> CC(N)=O + CNC(=O)COC | exchange of groups with methane | 5.9 | 1.2 | -0.9 |
| COCC(=O)NCC(N)=O + O -> COCC(=O)NCC(=O)O + N | hydrolysis of the C(=O)-N bond | 3.3 | 3.8 | -2.8 |
| COCC(=O)NCC(N)=O + ClCl -> COCC(=O)NC(Cl)C(N)=O + Cl | chlorination of a saturated carbon | -27.3 | -26.7 | 19.6 |